**Computed enthalpies of homolysis of N#Cc1ccc2ccccc2n1 (isolated molecules, 298.15 K, ±0.02 eV)**

bond	radicals formed	enthalpy of homolysis (eV)
C-C	[C]#N + [c]1ccc2ccccc2n1	5.418
C-H	N#Cc1ccc2ccc[c]c2n1 + [H] (hydrogen atom)	5.006
C-H	N#Cc1[c]cc2ccccc2n1 + [H] (hydrogen atom)	4.977
C-H	N#Cc1ccc2[c]cccc2n1 + [H] (hydrogen atom)	4.913
C-H	N#Cc1ccc2c[c]ccc2n1 + [H] (hydrogen atom)	4.911
C-H	N#Cc1c[c]c2ccccc2n1 + [H] (hydrogen atom)	4.907
C-H	N#Cc1ccc2cc[c]cc2n1 + [H] (hydrogen atom)	4.904